Conformers, calculated (gas phase, atoms numbered as in the SMILES, hydrogens last, ±0.4 kJ/mol)

CC(C)[C@H](Nc1onnc1O)c1ccccc1:

{"conformer": "1", "shape": "C1-C2-C4-N5 -59°; C2-C4-N5-C6 167°; C4-N5-C6-O7 147°; N9-C10-O11-H27 3°; C2-C4-C12-C13 -125°", "delta_e_kj_per_mol": 0.0}
{"conformer": "2", "shape": "C1-C2-C4-N5 60°; C2-C4-N5-C6 172°; C4-N5-C6-O7 -35°; N9-C10-O11-H27 -2°; C2-C4-C12-C13 -79°", "delta_e_kj_per_mol": 1.4}
{"conformer": "3", "shape": "C1-C2-C4-N5 -171°; C2-C4-N5-C6 175°; C4-N5-C6-O7 150°; N9-C10-O11-H27 -11°; C2-C4-C12-C13 -94°", "delta_e_kj_per_mol": 2.0}
{"conformer": "4", "shape": "C1-C2-C4-N5 -172°; C2-C4-N5-C6 82°; C4-N5-C6-O7 -24°; N9-C10-O11-H27 5°; C2-C4-C12-C13 -97°", "delta_e_kj_per_mol": 3.7}

O=C=CCc1ccco1:

{"conformer": "1", "shape": "C2-C3-C4-C5 -113°; C3-C4-C5-C6 -115°", "delta_e_kj_per_mol": 0.0}
{"conformer": "2", "shape": "C2-C3-C4-C5 116°; C3-C4-C5-C6 -116°", "delta_e_kj_per_mol": 0.2}

C=C[C@H](CC(=O)O)OC/C=C\CO:

{"conformer": "1", "shape": "C1-C2-C3-C4 -113°; C2-C3-C4-C5 -172°; C3-C4-C5-O6 113°; C4-C5-O7-H20 171°; C2-C3-O8-C9 -125°; hydrogen bond O7-H···O13 1.86 Å; hydrogen bond O13-H···O6 2.05 Å", "delta_e_kj_per_mol": 0.0}
{"conformer": "2", "shape": "C1-C2-C3-C4 -106°; C2-C3-C4-C5 75°; C3-C4-C5-O6 54°; C4-C5-O7-H20 -180°; C2-C3-O8-C9 -160°; hydrogen bond O13-H···O6 1.98 Å", "delta_e_kj_per_mol": 1.2}
{"conformer": "3", "shape": "C1-C2-C3-C4 -6°; C2-C3-C4-C5 80°; C3-C4-C5-O6 48°; C4-C5-O7-H20 -179°; C2-C3-O8-C9 -155°; hydrogen bond O13-H···O6 1.99 Å", "delta_e_kj_per_mol": 2.7}
{"conformer": "4", "shape": "C1-C2-C3-C4 -122°; C2-C3-C4-C5 -70°; C3-C4-C5-O6 71°; C4-C5-O7-H20 178°; C2-C3-O8-C9 -72°; hydrogen bond O13-H···O8 1.90 Å", "delta_e_kj_per_mol": 8.1}
{"conformer": "5", "shape": "C1-C2-C3-C4 -115°; C2-C3-C4-C5 62°; C3-C4-C5-O6 -127°; C4-C5-O7-H20 180°; C2-C3-O8-C9 -66°; hydrogen bond O13-H···O8 1.90 Å", "delta_e_kj_per_mol": 8.3}

C/[N+]([O-])=C/Oc1ccccc1:

{"conformer": "1", "shape": "N2-C4-O5-C6 55°; C4-O5-C6-C7 -165°", "delta_e_kj_per_mol": 0.0}
{"conformer": "2", "shape": "N2-C4-O5-C6 -155°; C4-O5-C6-C7 -148°", "delta_e_kj_per_mol": 2.9}